Electron affinities of radicals (calculated, gas phase, 298.15 K, from a machine-learned potential, ±2 kJ/mol)

{"radical": "C#Cc1cc(C)cc(C([CH2])=O)c1", "anion": "C#Cc1cc(C)cc(C([CH2-])=O)c1", "electron_affinity_kj_per_mol": 211}
{"radical": "C#Cc1cc(C([CH2])=O)cc(S(C)(=O)=O)c1", "anion": "C#Cc1cc(C([CH2-])=O)cc(S(C)(=O)=O)c1", "electron_affinity_kj_per_mol": 250}
{"radical": "C#Cc1cc(C(C)=O)cc(S([CH2])(=O)=O)c1", "anion": "C#Cc1cc(C(C)=O)cc(S([CH2-])(=O)=O)c1", "electron_affinity_kj_per_mol": 263}
{"radical": "[C]#Cc1cc(C)cc(C(C)=O)c1", "anion": "[C-]#Cc1cc(C)cc(C(C)=O)c1", "electron_affinity_kj_per_mol": 328}
{"radical": "[C]#Cc1cc(Br)cc(C(C)C)c1", "anion": "[C-]#Cc1cc(Br)cc(C(C)C)c1", "electron_affinity_kj_per_mol": 328}
{"radical": "C#Cc1cc(Br)cc(C([NH])=O)c1", "anion": "C#Cc1cc(Br)cc(C([NH-])=O)c1", "electron_affinity_kj_per_mol": 329}
{"radical": "[C]#Cc1cc(Br)cc(C=C)c1", "anion": "[C-]#Cc1cc(Br)cc(C=C)c1", "electron_affinity_kj_per_mol": 336}
{"radical": "[C]#Cc1cc(C#C)cc(C=O)c1", "anion": "[C-]#Cc1cc(C#C)cc(C=O)c1", "electron_affinity_kj_per_mol": 346}
{"radical": "[C]#Cc1cc(Br)cc(C(N)=O)c1", "anion": "[C-]#Cc1cc(Br)cc(C(N)=O)c1", "electron_affinity_kj_per_mol": 354}
{"radical": "[C]#Cc1cc(C(C)=O)cc(S(C)(=O)=O)c1", "anion": "[C-]#Cc1cc(C(C)=O)cc(S(C)(=O)=O)c1", "electron_affinity_kj_per_mol": 369}